Conformers, calculated (gas phase, atoms numbered as in the SMILES, hydrogens last, ±0.004 eV)

NCOc1nnccc1[N+](=O)[O-]:

| conformer | shape | relative energy (eV) |
| --- | --- | --- |
| 1 | H13-N1-C2-O3 68°; N1-C2-O3-C4 -72°; C2-O3-C4-N5 0°; C8-C9-N10-O11 -42° | 0.000 |
| 2 | H13-N1-C2-O3 61°; N1-C2-O3-C4 -179°; C2-O3-C4-N5 0°; C8-C9-N10-O11 40° | 0.056 |
| 3 | H13-N1-C2-O3 129°; N1-C2-O3-C4 68°; C2-O3-C4-N5 4°; C8-C9-N10-O11 140° | 0.119 |
| 4 | H13-N1-C2-O3 -101°; N1-C2-O3-C4 69°; C2-O3-C4-N5 3°; C8-C9-N10-O11 36° | 0.131 |
| 5 | H13-N1-C2-O3 -110°; N1-C2-O3-C4 -179°; C2-O3-C4-N5 1°; C8-C9-N10-O11 40° | 0.220 |

Cc1ccc([C@@](O)(C#N)CS)cc1:

| conformer | shape | relative energy (eV) |
| --- | --- | --- |
| 1 | C4-C5-C6-O7 -157°; C5-C6-O7-H19 -166°; C5-C6-C10-S11 174°; C6-C10-S11-H22 67° | 0.000 |
| 2 | C4-C5-C6-O7 10°; C5-C6-O7-H19 -83°; C5-C6-C10-S11 70°; C6-C10-S11-H22 -65° | 0.077 |
| 3 | C4-C5-C6-O7 25°; C5-C6-O7-H19 -174°; C5-C6-C10-S11 174°; C6-C10-S11-H22 -93° | 0.085 |
| 4 | C4-C5-C6-O7 45°; C5-C6-O7-H19 50°; C5-C6-C10-S11 -62°; C6-C10-S11-H22 -72° | 0.092 |
| 5 | C4-C5-C6-O7 -149°; C5-C6-O7-H19 59°; C5-C6-C10-S11 -178°; C6-C10-S11-H22 -62° | 0.106 |

Cc1ccc(CSSCCCl)cc1:

| conformer | shape | relative energy (eV) |
| --- | --- | --- |
| 1 | C4-C5-C6-S7 -106°; C5-C6-S7-S8 60°; C6-S7-S8-C9 -86°; S7-S8-C9-C10 -61°; S8-C9-C10-Cl11 179° | 0.000 |
| 2 | C4-C5-C6-S7 107°; C5-C6-S7-S8 -66°; C6-S7-S8-C9 104°; S7-S8-C9-C10 -85°; S8-C9-C10-Cl11 -177° | 0.030 |
| 3 | C4-C5-C6-S7 73°; C5-C6-S7-S8 60°; C6-S7-S8-C9 -88°; S7-S8-C9-C10 -57°; S8-C9-C10-Cl11 -65° | 0.052 |
| 4 | C4-C5-C6-S7 99°; C5-C6-S7-S8 -58°; C6-S7-S8-C9 88°; S7-S8-C9-C10 -157°; S8-C9-C10-Cl11 179° | 0.055 |
| 5 | C4-C5-C6-S7 108°; C5-C6-S7-S8 -67°; C6-S7-S8-C9 103°; S7-S8-C9-C10 -92°; S8-C9-C10-Cl11 -63° | 0.067 |

COC(=O)CC(=O)OCC(C)=O:

| conformer | shape | relative energy (eV) |
| --- | --- | --- |
| 1 | C1-O2-C3-O4 0°; O2-C3-C5-C6 -178°; C3-C5-C6-O7 -102°; C5-C6-O8-C9 177°; C6-O8-C9-C10 88° | 0.000 |
| 2 | C1-O2-C3-O4 -1°; O2-C3-C5-C6 168°; C3-C5-C6-O7 108°; C5-C6-O8-C9 -176°; C6-O8-C9-C10 -87° | 0.000 |
| 3 | C1-O2-C3-O4 3°; O2-C3-C5-C6 71°; C3-C5-C6-O7 19°; C5-C6-O8-C9 -171°; C6-O8-C9-C10 72° | 0.018 |
| 4 | C1-O2-C3-O4 1°; O2-C3-C5-C6 46°; C3-C5-C6-O7 -126°; C5-C6-O8-C9 174°; C6-O8-C9-C10 -72° | 0.021 |
| 5 | C1-O2-C3-O4 4°; O2-C3-C5-C6 83°; C3-C5-C6-O7 0°; C5-C6-O8-C9 179°; C6-O8-C9-C10 80° | 0.036 |

COC[Si@@](C)(C/C=N/O)[C@@]12CC[C@@H](C(C)(C)C)C[C@@H]1CCN2:

| conformer | shape | relative energy (eV) |
| --- | --- | --- |
| 1 | C1-O2-C3-Si4 -178°; O2-C3-Si4-C5 57°; C3-Si4-C6-C7 69°; Si4-C6-C7-N8 103°; C7-N8-O9-H34 -177°; Si4 on C10 axial; N22 on C10 equatorial; C14 on C13 equatorial; C20 on C19 axial | 0.000 |
| 2 | C1-O2-C3-Si4 -180°; O2-C3-Si4-C5 -158°; C3-Si4-C6-C7 -46°; Si4-C6-C7-N8 -100°; C7-N8-O9-H34 178°; Si4 on C10 axial; N22 on C10 equatorial; C14 on C13 equatorial; C20 on C19 axial | 0.061 |
| 3 | C1-O2-C3-Si4 178°; O2-C3-Si4-C5 176°; C3-Si4-C6-C7 -157°; Si4-C6-C7-N8 93°; C7-N8-O9-H34 -179°; Si4 on C10 axial; N22 on C10 equatorial; C14 on C13 equatorial; C20 on C19 axial; hydrogen bond N22-H···O2 2.22 Å | 0.120 |
| 4 | C1-O2-C3-Si4 179°; O2-C3-Si4-C5 -67°; C3-Si4-C6-C7 53°; Si4-C6-C7-N8 115°; C7-N8-O9-H34 -178° | 0.160 |
| 5 | C1-O2-C3-Si4 -180°; O2-C3-Si4-C5 53°; C3-Si4-C6-C7 -169°; Si4-C6-C7-N8 99°; C7-N8-O9-H34 -179° | 0.182 |

COC[Si@@](C)(C/C=N/O)[C@@]12CC[C@H](C(C)(C)C)C[C@H]1CCN2:

| conformer | shape | relative energy (eV) |
| --- | --- | --- |
| 1 | C1-O2-C3-Si4 170°; O2-C3-Si4-C5 -170°; C3-Si4-C6-C7 -71°; Si4-C6-C7-N8 97°; C7-N8-O9-H34 -177° | 0.000 |
| 2 | C1-O2-C3-Si4 -179°; O2-C3-Si4-C5 50°; C3-Si4-C6-C7 -142°; Si4-C6-C7-N8 -103°; C7-N8-O9-H34 178°; hydrogen bond N22-H···N8 2.29 Å | 0.021 |
| 3 | C1-O2-C3-Si4 169°; O2-C3-Si4-C5 -171°; C3-Si4-C6-C7 -60°; Si4-C6-C7-N8 100°; C7-N8-O9-H34 -177°; hydrogen bond N22-H···O2 2.06 Å | 0.042 |
| 4 | C1-O2-C3-Si4 168°; O2-C3-Si4-C5 -167°; C3-Si4-C6-C7 -63°; Si4-C6-C7-N8 101°; C7-N8-O9-H34 -177° | 0.053 |
| 5 | C1-O2-C3-Si4 -178°; O2-C3-Si4-C5 -54°; C3-Si4-C6-C7 -164°; Si4-C6-C7-N8 -123°; C7-N8-O9-H34 179° | 0.060 |